## Conformers (computed, gas phase, atoms numbered as in the SMILES, hydrogens last, ±0.4 kJ/mol)

### C=C(CO/C=C/C1CC1)[S@](C)=O

conformer	shape	ΔE (kJ/mol)
1	C1-C2-C3-O4 -128°; C2-C3-O4-C5 -177°; C3-O4-C5-C6 -1°; C5-C6-C7-C8 -30°; C1-C2-S10-C11 104°	0.00
2	C1-C2-C3-O4 -109°; C2-C3-O4-C5 177°; C3-O4-C5-C6 1°; C5-C6-C7-C8 102°; C1-C2-S10-C11 112°	0.28
3	C1-C2-C3-O4 150°; C2-C3-O4-C5 -73°; C3-O4-C5-C6 0°; C5-C6-C7-C8 -30°; C1-C2-S10-C11 118°	1.55
4	C1-C2-C3-O4 141°; C2-C3-O4-C5 177°; C3-O4-C5-C6 1°; C5-C6-C7-C8 101°; C1-C2-S10-C11 122°	2.40

### C=C(CO/C=C/C1CCC1)C(F)(F)F

conformer	shape	ΔE (kJ/mol)
1	C1-C2-C3-O4 -11°; C2-C3-O4-C5 -80°; C3-O4-C5-C6 5°; C5-C6-C7-C8 129°; C1-C2-C11-F12 -127°	0.00
2	C1-C2-C3-O4 -13°; C2-C3-O4-C5 -79°; C3-O4-C5-C6 4°; C5-C6-C7-C8 -127°; C1-C2-C11-F12 -128°	0.05
3	C1-C2-C3-O4 -6°; C2-C3-O4-C5 -78°; C3-O4-C5-C6 173°; C5-C6-C7-C8 -127°; C1-C2-C11-F12 -3°	4.78
4	C1-C2-C3-O4 1°; C2-C3-O4-C5 -180°; C3-O4-C5-C6 0°; C5-C6-C7-C8 -54°; C1-C2-C11-F12 -120°	9.00

### C=C(CO/C=C\C1CCC1)C(F)(F)F

conformer	shape	ΔE (kJ/mol)
1	C1-C2-C3-O4 8°; C2-C3-O4-C5 78°; C3-O4-C5-C6 -166°; C5-C6-C7-C8 -126°; C1-C2-C11-F12 127°	0.00
2	C1-C2-C3-O4 2°; C2-C3-O4-C5 -176°; C3-O4-C5-C6 -168°; C5-C6-C7-C8 131°; C1-C2-C11-F12 -119°	2.78
3	C1-C2-C3-O4 -4°; C2-C3-O4-C5 173°; C3-O4-C5-C6 159°; C5-C6-C7-C8 -129°; C1-C2-C11-F12 117°	2.88
4	C1-C2-C3-O4 0°; C2-C3-O4-C5 -179°; C3-O4-C5-C6 -164°; C5-C6-C7-C8 -54°; C1-C2-C11-F12 -119°	7.00
5	C1-C2-C3-O4 0°; C2-C3-O4-C5 -176°; C3-O4-C5-C6 -167°; C5-C6-C7-C8 165°; C1-C2-C11-F12 2°	7.00

### C=C(CO/C=C/C1CCC1)Cc1ccccc1

conformer	shape	ΔE (kJ/mol)
1	C1-C2-C3-O4 -128°; C2-C3-O4-C5 -174°; C3-O4-C5-C6 -1°; C5-C6-C7-C8 -127°; C1-C2-C11-C12 -122°	0.00
2	C1-C2-C3-O4 -129°; C2-C3-O4-C5 -176°; C3-O4-C5-C6 -1°; C5-C6-C7-C8 -128°; C1-C2-C11-C12 -121°	0.05
3	C1-C2-C3-O4 -128°; C2-C3-O4-C5 -178°; C3-O4-C5-C6 0°; C5-C6-C7-C8 127°; C1-C2-C11-C12 -121°	0.05
4	C1-C2-C3-O4 -7°; C2-C3-O4-C5 -81°; C3-O4-C5-C6 7°; C5-C6-C7-C8 -126°; C1-C2-C11-C12 -119°	6.54

### C=C(CO/C=C\C1CCC1)Cc1ccccc1

conformer	shape	ΔE (kJ/mol)
1	C1-C2-C3-O4 -134°; C2-C3-O4-C5 65°; C3-O4-C5-C6 -155°; C5-C6-C7-C8 121°; C1-C2-C11-C12 -123°	0.00
2	C1-C2-C3-O4 -126°; C2-C3-O4-C5 64°; C3-O4-C5-C6 -144°; C5-C6-C7-C8 -130°; C1-C2-C11-C12 11°	1.13
3	C1-C2-C3-O4 -131°; C2-C3-O4-C5 -168°; C3-O4-C5-C6 161°; C5-C6-C7-C8 -129°; C1-C2-C11-C12 -125°	1.49
4	C1-C2-C3-O4 -132°; C2-C3-O4-C5 -158°; C3-O4-C5-C6 174°; C5-C6-C7-C8 -118°; C1-C2-C11-C12 -126°	2.26
5	C1-C2-C3-O4 -129°; C2-C3-O4-C5 -153°; C3-O4-C5-C6 -174°; C5-C6-C7-C8 -150°; C1-C2-C11-C12 -124°	6.19

### C=C(CO/C=C/C1CCC1)c1ccc(C#N)cc1

conformer	shape	ΔE (kJ/mol)
1	C1-C2-C3-O4 -102°; C2-C3-O4-C5 -177°; C3-O4-C5-C6 -1°; C5-C6-C7-C8 -127°; C1-C2-C11-C12 -26°	0.00
2	C1-C2-C3-O4 -143°; C2-C3-O4-C5 70°; C3-O4-C5-C6 2°; C5-C6-C7-C8 127°; C1-C2-C11-C12 -146°	0.43
3	C1-C2-C3-O4 -6°; C2-C3-O4-C5 179°; C3-O4-C5-C6 0°; C5-C6-C7-C8 127°; C1-C2-C11-C12 33°	1.32
4	C1-C2-C3-O4 -128°; C2-C3-O4-C5 -178°; C3-O4-C5-C6 -1°; C5-C6-C7-C8 9°; C1-C2-C11-C12 -153°	3.08
5	C1-C2-C3-O4 -128°; C2-C3-O4-C5 -178°; C3-O4-C5-C6 -1°; C5-C6-C7-C8 -50°; C1-C2-C11-C12 29°	9.81